**Isomers (calculated, isolated molecules, 298.15 K, ±0.2 kcal/mol)**

C10H11FN2OS:

isomer	enthalpy above the lowest of these (kcal/mol)
CSc1ccc([C@@H](C)[C@@H](F)OC#N)nc1	0.8
CSc1ccc([C@@H](C)[C@H](F)OC#N)nc1	0.0

C9H12OS:

isomer	enthalpy above the lowest of these (kcal/mol)
C=C/C=C(\SC)C(=O)C(=C)C	0.0
C=C/C=C(/SC)C(=O)C(=C)C	1.1

C9H18N2O4:

isomer	enthalpy above the lowest of these (kcal/mol)
CO[C@@]12CCN[C@H]1OC[C@@H](N(O)CO)C2	8.9
CO[C@@]12CCN[C@H]1OC[C@H](N(O)CO)C2	8.6
CO[C@@]12CCN[C@@H]1OC[C@H](N(O)CO)C2	1.6
CO[C@@]12CCN[C@@H]1OC[C@@H](N(O)CO)C2	0.0

C7H12O:

isomer	enthalpy above the lowest of these (kcal/mol)
C=C(C)/C(C)=C\CO	1.0
C=C(C)/C(C)=C/CO	0.0